Computed electron affinities of radicals (gas phase, 298.15 K, ±1.9 kJ/mol)

radical          anion             electron affinity (kJ/mol)
CCCO[CH]C(N)=O   CCCO[CH-]C(N)=O   107.0
CCCO[CH]C(=O)OC  CCCO[CH-]C(=O)OC  131.3
CCCOCC([NH])=O   CCCOCC([NH-])=O   283.6